One bond to hydrogen stretched or pressed: calculated positions (Å) and forces (eV/Å, ±0.009); atoms in the order of the SMILES, hydrogens last

| molecule | bond | relaxed length (Å) | length (Å) | force on H, away from its neighbour (eV/Å) | energy above the relaxed shape (eV) |
| --- | --- | --- | --- | --- | --- |
| N#CCCCCCCO | C4–H12 | 1.091 | 1.198 | -2.587 | 0.155 |
| C=CC[C@H]1CC[C@@H]1C1CC1 | C1–H12 | 1.082 | 1.190 | -2.757 | 0.165 |

N#CCCCCCCO

N1: at (1.546, -2.032, 0.694); force (0.030, -0.006, 0.051)
C2: at (1.043, -1.882, -0.335); force (-0.050, 0.011, -0.046)
C3: at (0.349, -1.689, -1.609); force (-0.043, 0.003, -0.078)
C4: at (-0.987, -0.946, -1.453); force (-1.277, -0.495, -1.854)
C5: at (-0.852, 0.572, -1.355); force (-0.052, -0.014, -0.087)
C6: at (0.022, 1.088, -0.215); force (0.019, 0.011, -0.001)
C7: at (-0.486, 0.731, 1.174); force (0.012, -0.021, 0.003)
C8: at (0.452, 1.196, 2.277); force (0.028, 0.017, 0.001)
O9: at (1.771, 0.702, 2.130); force (-0.023, -0.003, -0.001)
H10: at (0.186, -2.676, -2.038); force (0.007, -0.008, 0.005)
H11: at (1.014, -1.146, -2.283); force (-0.004, -0.006, -0.002)
H12: at (-1.653, -1.207, -2.414); force (1.429, 0.552, 2.085)
H13: at (-1.518, -1.347, -0.589); force (-0.048, -0.020, -0.091)
H14: at (-1.856, 0.993, -1.261); force (0.001, 0.005, 0.001)
H15: at (-0.451, 0.942, -2.302); force (0.003, 0.004, 0.007)
H16: at (1.045, 0.724, -0.326); force (-0.001, 0.003, 0.009)
H17: at (0.087, 2.177, -0.295); force (-0.007, -0.029, -0.010)
H18: at (-1.469, 1.180, 1.339); force (-0.019, 0.009, 0.005)
H19: at (-0.617, -0.350, 1.268); force (-0.001, -0.006, 0.001)
H20: at (0.544, 2.283, 2.255); force (-0.005, -0.007, 0.002)
H21: at (0.040, 0.919, 3.251); force (-0.004, -0.003, 0.001)
H22: at (1.731, -0.252, 2.000); force (0.007, 0.003, -0.001)

C=CC[C@H]1CC[C@@H]1C1CC1

C1: at (0.717, -3.439, 1.837); force (-1.248, 0.834, 1.992)
C2: at (1.115, -2.571, 0.907); force (-0.116, 0.065, 0.180)
C3: at (0.835, -1.101, 0.938); force (0.026, -0.013, -0.010)
C4: at (-0.056, -0.673, -0.214); force (-0.028, -0.004, -0.014)
C5: at (-1.535, -1.118, -0.223); force (0.015, -0.015, -0.007)
C6: at (-1.895, 0.264, -0.813); force (-0.024, 0.000, -0.014)
C7: at (-0.544, 0.793, -0.280); force (0.002, 0.021, -0.004)
C8: at (0.232, 1.782, -1.088); force (0.018, 0.001, -0.023)
C9: at (1.326, 2.580, -0.434); force (0.010, -0.002, 0.000)
C10: at (0.045, 3.253, -0.847); force (-0.009, -0.012, 0.044)
H11: at (0.928, -4.495, 1.750); force (-0.047, -0.008, 0.091)
H12: at (0.118, -3.077, 2.800); force (1.385, -0.835, -2.233)
H13: at (1.654, -2.939, 0.040); force (0.012, -0.037, -0.005)
H14: at (0.352, -0.841, 1.883); force (0.006, -0.009, -0.001)
H15: at (1.775, -0.543, 0.886); force (-0.003, -0.001, -0.002)
H16: at (0.411, -0.935, -1.169); force (0.004, 0.003, -0.002)
H17: at (-1.800, -2.006, -0.790); force (0.000, 0.010, 0.007)
H18: at (-1.906, -1.224, 0.797); force (-0.007, -0.001, 0.004)
H19: at (-2.806, 0.750, -0.469); force (0.014, -0.004, -0.006)
H20: at (-1.893, 0.241, -1.903); force (0.003, 0.001, 0.016)
H21: at (-0.674, 1.173, 0.739); force (0.004, -0.003, 0.007)
H22: at (0.408, 1.488, -2.116); force (-0.005, -0.002, 0.010)
H23: at (1.490, 2.421, 0.622); force (-0.003, 0.003, -0.011)
H24: at (2.217, 2.795, -1.005); force (-0.016, -0.004, 0.009)
H25: at (-0.644, 3.540, -0.065); force (0.009, 0.000, -0.009)
H26: at (0.075, 3.920, -1.694); force (-0.001, 0.013, -0.021)